## Bond strengths (calculated, isolated molecules, 298.15 K, ±2 kJ/mol)

### COC1CCN(Cc2ccccc2)C(=O)C1

bond,radicals formed,bond dissociation enthalpy (kJ/mol)
C-O,[CH3] (methyl radical) + [O]C1CCN(Cc2ccccc2)C(=O)C1,354.1
C-O,C[O] (methoxy radical) + O=C1C[CH]CCN1Cc1ccccc1,362.4
C-N,COC1CC[N]C(=O)C1 + [CH2]c1ccccc1 (benzyl radical),340.4
C-C,[CH2]N1CCC(OC)CC1=O + [c]1ccccc1 (phenyl radical),405.0
C-H,[CH2]OC1CCN(Cc2ccccc2)C(=O)C1 + [H] (hydrogen atom),401.4
C-H,CO[C]1CCN(Cc2ccccc2)C(=O)C1 + [H] (hydrogen atom),399.5
C-H,COC1[CH]CN(Cc2ccccc2)C(=O)C1 + [H] (hydrogen atom),422.4
C-H,COC1C[CH]N(Cc2ccccc2)C(=O)C1 + [H] (hydrogen atom),384.0
C-H,COC1CCN([CH]c2ccccc2)C(=O)C1 + [H] (hydrogen atom),369.9
C-H,COC1CCN(Cc2[c]cccc2)C(=O)C1 + [H] (hydrogen atom),470.8
C-H,COC1CCN(Cc2c[c]ccc2)C(=O)C1 + [H] (hydrogen atom),470.5
C-H,COC1CCN(Cc2cc[c]cc2)C(=O)C1 + [H] (hydrogen atom),471.8
C-H,COC1[CH]C(=O)N(Cc2ccccc2)CC1 + [H] (hydrogen atom),399.5

### COC1CCN(N)C(=O)C1

bond,radicals formed,bond dissociation enthalpy (kJ/mol)
C-O,[CH3] (methyl radical) + NN1CCC([O])CC1=O,355.7
C-O,C[O] (methoxy radical) + NN1CC[CH]CC1=O,362.5
N-N,COC1CC[N]C(=O)C1 + [NH2] (amino radical),314.0
C-H,[CH2]OC1CCN(N)C(=O)C1 + [H] (hydrogen atom),401.8
C-H,CO[C]1CCN(N)C(=O)C1 + [H] (hydrogen atom),399.5
C-H,COC1[CH]CN(N)C(=O)C1 + [H] (hydrogen atom),421.5
C-H,COC1C[CH]N(N)C(=O)C1 + [H] (hydrogen atom),384.6
N-H,COC1CCN([NH])C(=O)C1 + [H] (hydrogen atom),347.1
C-H,COC1[CH]C(=O)N(N)CC1 + [H] (hydrogen atom),400.5

### COC1CCN(O)C(=O)C1

bond,radicals formed,bond dissociation enthalpy (kJ/mol)
C-O,[CH3] (methyl radical) + [O]C1CCN(O)C(=O)C1,357.6
C-O,C[O] (methoxy radical) + O=C1C[CH]CCN1O,362.6
N-O,COC1CC[N]C(=O)C1 + [OH] (hydroxyl radical),298.9
C-H,[CH2]OC1CCN(O)C(=O)C1 + [H] (hydrogen atom),402.3
C-H,CO[C]1CCN(O)C(=O)C1 + [H] (hydrogen atom),399.8
C-H,COC1[CH]CN(O)C(=O)C1 + [H] (hydrogen atom),425.5
C-H,COC1C[CH]N(O)C(=O)C1 + [H] (hydrogen atom),385.8
O-H,COC1CCN([O])C(=O)C1 + [H] (hydrogen atom),350.1
C-H,COC1[CH]C(=O)N(O)CC1 + [H] (hydrogen atom),399.7

### COC1CCN(OC)C(=O)C1

bond,radicals formed,bond dissociation enthalpy (kJ/mol)
C-O,[CH3] (methyl radical) + CON1CCC([O])CC1=O,357.2
C-O,C[O] (methoxy radical) + CON1CC[CH]CC1=O,362.9
N-O,COC1CC[N]C(=O)C1 + C[O] (methoxy radical),249.8
C-O,COC1CCN([O])C(=O)C1 + [CH3] (methyl radical),247.0
C-H,[CH2]OC1CCN(OC)C(=O)C1 + [H] (hydrogen atom),402.5
C-H,CO[C]1CCN(OC)C(=O)C1 + [H] (hydrogen atom),400.0
C-H,COC1[CH]CN(OC)C(=O)C1 + [H] (hydrogen atom),423.9
C-H,COC1C[CH]N(OC)C(=O)C1 + [H] (hydrogen atom),389.3
C-H,[CH2]ON1CCC(OC)CC1=O + [H] (hydrogen atom),412.4
C-H,COC1[CH]C(=O)N(OC)CC1 + [H] (hydrogen atom),402.0

### COC1CCN([N+](=O)[O-])C(=O)C1

bond,radicals formed,bond dissociation enthalpy (kJ/mol)
C-O,[CH3] (methyl radical) + [O]C1CCN([N+](=O)[O-])C(=O)C1,361.1
C-O,C[O] (methoxy radical) + O=C1C[CH]CCN1[N+](=O)[O-],364.6
C-H,[CH2]OC1CCN([N+](=O)[O-])C(=O)C1 + [H] (hydrogen atom),404.0
C-H,CO[C]1CCN([N+](=O)[O-])C(=O)C1 + [H] (hydrogen atom),402.2
C-H,COC1[CH]CN([N+](=O)[O-])C(=O)C1 + [H] (hydrogen atom),426.0
C-H,COC1C[CH]N([N+](=O)[O-])C(=O)C1 + [H] (hydrogen atom),401.5
C-H,COC1[CH]C(=O)N([N+](=O)[O-])CC1 + [H] (hydrogen atom),402.4
N-N,COC1CC[N]C(=O)C1 + O=[N+][O-],186.7

### COC1CCNC(=O)C1

bond,radicals formed,bond dissociation enthalpy (kJ/mol)
C-O,[CH3] (methyl radical) + [O]C1CCNC(=O)C1,355.0
C-O,C[O] (methoxy radical) + O=C1C[CH]CCN1,361.8
C-H,[CH2]OC1CCNC(=O)C1 + [H] (hydrogen atom),401.6
C-H,CO[C]1CCNC(=O)C1 + [H] (hydrogen atom),398.8
C-H,COC1[CH]CNC(=O)C1 + [H] (hydrogen atom),424.3
C-H,COC1C[CH]NC(=O)C1 + [H] (hydrogen atom),383.1
N-H,COC1CC[N]C(=O)C1 + [H] (hydrogen atom),448.7
C-H,COC1[CH]C(=O)NCC1 + [H] (hydrogen atom),400.5